# Tautomers (computed, isolated molecules, 298.15 K, ±0.3 to 0.9 kcal/mol)

{"tautomer_a": "NNc1ccccc1S", "tautomer_b": "NNC1=CC=CCC1=S", "delta_h_a_to_b_kcal_per_mol": 22.9, "delta_g_a_to_b_kcal_per_mol": 22.6, "b_at_equilibrium": "<1"}
{"tautomer_a": "NC(=O)C=CS", "tautomer_b": "N=C(O)C=CS", "delta_h_a_to_b_kcal_per_mol": 13.2, "delta_g_a_to_b_kcal_per_mol": 13.6, "b_at_equilibrium": "<1"}
{"tautomer_a": "NC(=O)C=CS", "tautomer_b": "N=C(O)CC=S", "delta_h_a_to_b_kcal_per_mol": 17.8, "delta_g_a_to_b_kcal_per_mol": 17.8, "b_at_equilibrium": "<1"}
{"tautomer_a": "NC(=O)C=CS", "tautomer_b": "NC(O)=CC=S", "delta_h_a_to_b_kcal_per_mol": 4.1, "delta_g_a_to_b_kcal_per_mol": 4.7, "b_at_equilibrium": "<1"}
{"tautomer_a": "NC(=O)C=CS", "tautomer_b": "NC(=O)CC=S", "delta_h_a_to_b_kcal_per_mol": 5.9, "delta_g_a_to_b_kcal_per_mol": 5.5, "b_at_equilibrium": "<1"}
{"tautomer_a": "NC(=O)C1CCCCC1Cc1ccccc1", "tautomer_b": "N=C(O)C1CCCCC1Cc1ccccc1", "delta_h_a_to_b_kcal_per_mol": 11.7, "delta_g_a_to_b_kcal_per_mol": 12.6, "b_at_equilibrium": "<1"}
{"tautomer_a": "NC(=O)C1CCCCC1Cc1ccccc1", "tautomer_b": "NC(O)=C1CCCCC1Cc1ccccc1", "delta_h_a_to_b_kcal_per_mol": 24.1, "delta_g_a_to_b_kcal_per_mol": 25.1, "b_at_equilibrium": "<1"}
{"tautomer_a": "CCCC=CNC(C)=O", "tautomer_b": "CCCCC=NC(C)=O", "delta_h_a_to_b_kcal_per_mol": 6.6, "delta_g_a_to_b_kcal_per_mol": 6.1, "b_at_equilibrium": "<1"}
{"tautomer_a": "CCCC=CNC(C)=O", "tautomer_b": "C=C(O)NC=CCCC", "delta_h_a_to_b_kcal_per_mol": 24.6, "delta_g_a_to_b_kcal_per_mol": 24.9, "b_at_equilibrium": "<1"}
{"tautomer_a": "CCCC=CNC(C)=O", "tautomer_b": "C=C(O)N=CCCCC", "delta_h_a_to_b_kcal_per_mol": 21.7, "delta_g_a_to_b_kcal_per_mol": 22.1, "b_at_equilibrium": "<1"}
{"tautomer_a": "CCCC=CNC(C)=O", "tautomer_b": "CCCC=CN=C(C)O", "delta_h_a_to_b_kcal_per_mol": 11.7, "delta_g_a_to_b_kcal_per_mol": 11.8, "b_at_equilibrium": "<1"}
{"tautomer_a": "CC(=O)COC(=O)c1cccc(CN)c1", "tautomer_b": "CC(O)=COC(=O)c1cccc(CN)c1", "delta_h_a_to_b_kcal_per_mol": 9.1, "delta_g_a_to_b_kcal_per_mol": 8.9, "b_at_equilibrium": "<1"}
{"tautomer_a": "CC(=O)COC(=O)c1cccc(CN)c1", "tautomer_b": "C=C(O)COC(=O)c1cccc(CN)c1", "delta_h_a_to_b_kcal_per_mol": 9.2, "delta_g_a_to_b_kcal_per_mol": 10.1, "b_at_equilibrium": "<1"}
{"tautomer_a": "CC(C)CC(C)(COC(=O)c1c[nH]nn1)c1ccnnc1", "tautomer_b": "CC(C)CC(C)(COC(O)=C1C=NN=N1)c1ccnnc1", "delta_h_a_to_b_kcal_per_mol": 29.5, "delta_g_a_to_b_kcal_per_mol": 29.6, "b_at_equilibrium": "<1"}
{"tautomer_a": "CC(C)CC(C)(COC(=O)c1c[nH]nn1)c1ccnnc1", "tautomer_b": "CC(C)CC(C)(COC(=O)C1C=NN=N1)c1ccnnc1", "delta_h_a_to_b_kcal_per_mol": 28.2, "delta_g_a_to_b_kcal_per_mol": 28.1, "b_at_equilibrium": "<1"}
{"tautomer_a": "CC(C)CC(C)(COC(=O)c1c[nH]nn1)c1ccnnc1", "tautomer_b": "CC(C)CC(C)(COC(=O)c1cnn[nH]1)c1ccnnc1", "delta_h_a_to_b_kcal_per_mol": 0.2, "delta_g_a_to_b_kcal_per_mol": 0.2, "b_at_equilibrium": 43}
{"tautomer_a": "CC(C)CC(C)(COC(=O)c1c[nH]nn1)c1ccnnc1", "tautomer_b": "CC(C)CC(C)(COC(=O)c1cn[nH]n1)c1ccnnc1", "delta_h_a_to_b_kcal_per_mol": -2.4, "delta_g_a_to_b_kcal_per_mol": -2.1, "b_at_equilibrium": 97}
{"tautomer_a": "C=C(C)C1CCC(C(=O)OC)C1=O", "tautomer_b": "C=C(C)C1CCC(=C(O)OC)C1=O", "delta_h_a_to_b_kcal_per_mol": 6.9, "delta_g_a_to_b_kcal_per_mol": 7.7, "b_at_equilibrium": "<1"}
{"tautomer_a": "C=C(C)C1CCC(C(=O)OC)C1=O", "tautomer_b": "COC(=O)C1CCC(=C(C)C)C1=O", "delta_h_a_to_b_kcal_per_mol": -4.6, "delta_g_a_to_b_kcal_per_mol": -5.3, "b_at_equilibrium": ">99"}
{"tautomer_a": "C=C(C)C1CCC(C(=O)OC)C1=O", "tautomer_b": "C=C(C)C1=C(O)C(C(=O)OC)CC1", "delta_h_a_to_b_kcal_per_mol": 3.2, "delta_g_a_to_b_kcal_per_mol": 3.9, "b_at_equilibrium": "<1"}
{"tautomer_a": "C=C(C)C1CCC(C(=O)OC)C1=O", "tautomer_b": "COC(O)=C1CCC(=C(C)C)C1=O", "delta_h_a_to_b_kcal_per_mol": 2.0, "delta_g_a_to_b_kcal_per_mol": 1.7, "b_at_equilibrium": 6}
{"tautomer_a": "C#CC1NC1C(=O)O", "tautomer_b": "C#CC1NC1=C(O)O", "delta_h_a_to_b_kcal_per_mol": 40.5, "delta_g_a_to_b_kcal_per_mol": 39.2, "b_at_equilibrium": "<1"}